**Computed proton affinities (gas phase, 298.15 K, ±2 kJ/mol)**

CSc1nccc(C2CC2)n1:

ion formed: atom, proton affinity (kJ/mol)
CSc1nc(C2CC2)cc[nH+]1: N, 944
CSc1nccc(C2CC2)[nH+]1: N, 932
C[SH+]c1nccc(C2CC2)n1: S, 831

CS(=O)(=O)CC(O)CO[N+](=O)[O-]:

CS(=O)(=O)CC([OH2+])CO[N+](=O)[O-]: O, 822
CS(=O)(=[OH+])CC(O)CO[N+](=O)[O-]: O, 817

c1cc2c([nH]1)NCNC2:

c1cc2c([nH]1)NC[NH2+]C2: N, 950
c1cc2c([nH]1)[NH2+]CNC2: N, 920

N#CCCC(N)=O:

N#CCCC(N)=[OH+]: O, 851
[NH+]#CCCC(N)=O: N, 795

CC(=O)CS(=O)(=O)NCO:

CC(=[OH+])CS(=O)(=O)NCO: O, 836
CC(=O)CS(=O)(=O)NC[OH2+]: O, 835
CC(=O)CS(=O)(=[OH+])NCO: O, 827